# Computed bonds broken and formed (gas phase, 298.15 K, bond dissociation enthalpies in kJ/mol, from a machine-learned potential, ±1.8 kJ/mol)

C=CC(=C)CN + hydrogen bromide, Br → C=CBr + C=CCN
Broken: C-C in C=CC(=C)CN 470.7, Br-H in hydrogen bromide, Br 364.7
Formed: C-Br in C=CBr 333.9, C-H in C=CCN 450.7
ΔH = 835.4 - 784.6 = 50.8 kJ/mol